Acidities of CC(=O)OC(=O)C=O (calculated, gas phase, 298.15 K, ±1.9 kJ/mol):

ion formed: atom | deprotonation enthalpy (kJ/mol)
[CH2-]C(=O)OC(=O)C=O: C | 1446.6